Electron affinities of radicals (computed, isolated molecules, 298.15 K, machine-learned potential, ±2 kJ/mol)

| radical | anion | electron affinity (kJ/mol) |
| --- | --- | --- |
| [NH]Cc1cnc[nH]1 | [NH-]Cc1cnc[nH]1 | 141 |
| NCC1=CN=C[N]1 | NCc1cnc[n-]1 | 258 |
| O=C(OCF)c1cccc([S])c1 | O=C(OCF)c1cccc([S-])c1 | 263 |
| [C]#CCOC(=O)c1cccc(Br)c1 | [C-]#CCOC(=O)c1cccc(Br)c1 | 335 |
| CCc1ccc2c(c1)[N]C=C2[N+](=O)[O-] | CCc1ccc2c([N+](=O)[O-])c[n-]c2c1 | 333 |
| CCC1COC(C[NH])C1 | CCC1COC(C[NH-])C1 | 85 |